Geometry and vibrations (computed, gas phase, Å, at the energy minimum):

**C=CCCc1cccc(CC)c1, C12H16**

Harmonic vibrations (cm^-1): 26, 30, 55, 89, 133, 150, 213, 238, 296, 312, 343, 405, 435, 468, 511, 560, 623, 676, 716, 729, 792, 801, 836, 870, 909, 918, 934, 938, 991, 994, 1002, 1018, 1026, 1037, 1075, 1092, 1117, 1138, 1181, 1186, 1194, 1264, 1272, 1276, 1320, 1334, 1343, 1355, 1360, 1370, 1411, 1460, 1479, 1488, 1495, 1497, 1503, 1514, 1526, 1636, 1656, 1693, 3025, 3035, 3040, 3043, 3077, 3083, 3090, 3115, 3118, 3140, 3152, 3154, 3166, 3171, 3197, 3233
Zero-point energy: 646.9 kJ/mol
Entropy at 298.15 K (vibrations below 60 cm^-1 counted as 60): 461.6 J/(mol K)
Rotational constants (GHz): 1.271, 0.604, 0.459

28
C12H16
H -0.96 -2.41 0.60
H -1.14 3.40 -0.02
C 0.85 -2.11 1.72
H 0.91 -3.14 2.08
H -0.67 0.42 3.02
C -0.77 0.68 1.97
H 1.82 -0.96 0.10
C -0.61 -1.76 1.40
C -1.15 1.74 -2.18
H 1.20 -1.46 2.53
C -0.79 -0.32 1.00
C 1.75 -1.95 0.54
H -1.22 -1.97 2.28
C -1.06 1.38 -0.72
H -1.66 0.95 -2.72
C -1.04 2.36 0.26
C 2.45 -2.95 -0.01
H 2.41 -3.95 0.39
C -0.93 0.04 -0.33
H -0.94 -0.73 -1.09
H -1.75 2.64 -2.29
H 0.16 2.24 -3.84
H 3.08 -2.78 -0.88
H 0.85 1.07 -2.70
C -0.90 2.02 1.60
C 0.24 1.97 -2.79
H 0.76 2.78 -2.27
H -0.90 2.79 2.36

**C=CCCc1cccc(CN)c1, C11H15N**

Harmonic vibrations (cm^-1): 24, 37, 57, 82, 125, 151, 219, 256, 301, 325, 353, 397, 432, 463, 510, 566, 634, 667, 716, 733, 809, 850, 867, 889, 906, 920, 933, 940, 955, 992, 992, 1017, 1020, 1037, 1090, 1097, 1118, 1156, 1181, 1192, 1222, 1247, 1274, 1321, 1330, 1344, 1351, 1368, 1376, 1393, 1457, 1479, 1489, 1497, 1498, 1525, 1636, 1656, 1667, 1694, 3029, 3038, 3052, 3078, 3089, 3100, 3134, 3144, 3153, 3165, 3170, 3196, 3233, 3484, 3566
Zero-point energy: 618.9 kJ/mol
Entropy at 298.15 K (vibrations below 60 cm^-1 counted as 60): 460.2 J/(mol K)
Rotational constants (GHz): 1.218, 0.687, 0.514

27
C11H15N
C 2.52 -1.19 0.85
C -0.44 0.99 0.69
H -0.14 -2.54 -1.64
H 0.13 3.03 0.32
C -1.86 -1.48 -1.83
H -1.11 -1.04 0.74
C -0.68 2.11 -1.44
H -1.52 0.94 -3.03
C -1.37 -0.20 -1.22
C -0.98 -0.16 0.12
H 2.97 -0.47 0.17
C 1.79 -0.80 1.89
H -0.57 3.00 -2.05
H -0.56 0.31 2.71
H -0.12 2.00 2.55
H 1.83 0.81 3.28
C -1.21 0.95 -1.99
H -2.41 -2.06 -1.08
C 0.03 1.00 2.12
H -2.57 -1.27 -2.63
H 2.68 -2.24 0.64
N -0.81 -2.34 -2.37
H -0.30 -1.83 -3.08
H 1.35 -1.54 2.54
C -0.29 2.13 -0.11
C 1.52 0.63 2.25
H 2.11 1.29 1.60

**C=Cc1cccc(CCC(C)=O)c1, C12H14O**

Harmonic vibrations (cm^-1): 19, 30, 52, 70, 118, 157, 172, 211, 229, 320, 358, 385, 429, 458, 500, 515, 554, 563, 615, 691, 723, 726, 772, 813, 849, 907, 924, 930, 934, 964, 984, 991, 1015, 1017, 1043, 1059, 1078, 1113, 1168, 1182, 1190, 1217, 1233, 1266, 1317, 1337, 1350, 1358, 1372, 1397, 1459, 1468, 1478, 1482, 1483, 1496, 1522, 1628, 1653, 1681, 1771, 3033, 3047, 3057, 3099, 3104, 3114, 3150, 3158, 3162, 3168, 3177, 3184, 3198, 3245
Zero-point energy: 596.3 kJ/mol
Entropy at 298.15 K (vibrations below 60 cm^-1 counted as 60): 474.3 J/(mol K)
Rotational constants (GHz): 1.047, 0.631, 0.473

27
C12H14O
C -0.68 2.54 -0.25
H 2.99 0.75 -0.96
C 0.18 -2.41 -0.27
C -1.80 2.02 0.40
H 0.38 -2.33 -2.40
C 0.62 0.67 0.50
H -2.74 2.56 0.37
C 2.82 1.79 -1.23
H 1.56 0.14 0.56
H 3.61 2.28 -1.77
H -0.72 -3.30 1.44
H -1.81 -2.21 0.55
C 0.54 1.87 -0.22
H 1.57 3.46 -1.27
C -0.49 0.13 1.15
C -0.40 -2.22 -1.64
C -0.78 -2.35 0.90
H -0.84 -1.23 -1.70
H 0.62 -1.37 2.20
H -0.76 3.48 -0.79
H -1.20 -2.94 -1.82
C -1.70 0.82 1.09
H -2.57 0.42 1.60
C -0.40 -1.20 1.85
C 1.69 2.43 -0.94
O 1.36 -2.59 -0.08
H -1.06 -1.21 2.71

**C=Cc1cccc(CCCN)c1, C11H15N**

Harmonic vibrations (cm^-1): 22, 35, 55, 108, 157, 206, 216, 238, 253, 334, 355, 436, 454, 481, 502, 569, 591, 691, 726, 730, 784, 813, 843, 873, 916, 921, 926, 933, 964, 991, 1015, 1019, 1028, 1046, 1065, 1098, 1121, 1155, 1188, 1195, 1212, 1271, 1311, 1313, 1326, 1340, 1351, 1373, 1390, 1433, 1444, 1478, 1483, 1495, 1521, 1529, 1633, 1648, 1657, 1682, 2992, 3021, 3049, 3064, 3079, 3107, 3150, 3158, 3166, 3167, 3185, 3200, 3245, 3498, 3585
Zero-point energy: 619.7 kJ/mol
Entropy at 298.15 K (vibrations below 60 cm^-1 counted as 60): 455.2 J/(mol K)
Rotational constants (GHz): 1.454, 0.588, 0.456

27
C11H15N
C -0.96 2.11 1.38
H -2.68 -1.26 -1.19
C -4.15 0.21 -1.01
N 1.98 -1.89 -1.47
C -2.94 -0.30 -0.76
C 2.32 -0.49 -1.22
H -4.47 1.16 -0.60
H -4.85 -0.33 -1.62
H 3.61 -0.87 0.46
C -1.99 1.59 0.62
C 1.61 -0.69 1.23
C -1.88 0.31 0.05
H 1.67 -2.00 -2.43
H 1.98 -0.53 2.25
C 0.20 1.37 1.59
H 1.00 1.79 2.20
H -0.59 -1.40 -0.17
C 2.71 -0.29 0.24
C 0.34 0.10 1.04
H 1.40 -1.75 1.12
H 2.97 0.76 0.39
H 3.13 -0.12 -1.85
C -0.70 -0.41 0.27
H 1.44 0.12 -1.44
H -1.06 3.09 1.82
H 2.80 -2.47 -1.36
H -2.89 2.17 0.46

**C=Cc1cccc(CCCc2ccccc2)c1, C17H18**

Harmonic vibrations (cm^-1): 20, 28, 54, 65, 72, 99, 182, 203, 215, 229, 304, 357, 371, 411, 417, 432, 458, 488, 506, 553, 559, 600, 628, 683, 711, 724, 727, 753, 766, 814, 824, 862, 875, 912, 918, 923, 926, 935, 989, 991, 1000, 1005, 1016, 1018, 1020, 1022, 1050, 1065, 1086, 1105, 1114, 1166, 1173, 1184, 1190, 1193, 1200, 1232, 1266, 1294, 1314, 1325, 1337, 1349, 1353, 1367, 1384, 1391, 1459, 1479, 1482, 1488, 1495, 1498, 1522, 1533, 1627, 1631, 1653, 1655, 1680, 3031, 3037, 3041, 3071, 3085, 3090, 3147, 3154, 3168, 3168, 3169, 3177, 3183, 3184, 3191, 3198, 3205, 3241
Zero-point energy: 786.8 kJ/mol
Entropy at 298.15 K (vibrations below 60 cm^-1 counted as 60): 517.1 J/(mol K)
Rotational constants (GHz): 0.713, 0.349, 0.254

35
C17H18
H 3.31 -0.27 1.81
C 0.15 -2.43 1.20
C 1.38 -3.03 1.44
C 1.83 1.83 0.10
C -0.16 1.51 -1.46
H 0.06 1.55 1.29
C -2.91 1.95 -1.84
H 1.72 2.91 0.11
C 2.43 -0.87 1.64
C 1.31 1.27 -1.23
H -3.02 -3.58 0.34
H -0.65 -0.57 -1.63
C 2.51 -2.26 1.66
H -3.97 2.12 -1.98
C -1.04 0.44 -1.64
H 1.45 -4.11 1.45
C -2.40 0.65 -1.83
H -2.43 4.03 -1.68
H 1.54 1.70 2.22
H 1.50 0.20 -1.27
C 0.07 -1.03 1.20
H -2.43 -1.83 0.28
H -3.06 -0.19 -1.97
C -2.22 -2.87 0.50
H -0.88 -0.55 1.03
C 1.20 -0.25 1.40
C 1.11 1.25 1.32
C -2.04 3.02 -1.66
C -1.03 -3.28 0.94
C -0.68 2.80 -1.48
H -0.02 3.65 -1.35
H -0.88 -4.34 1.12
H 2.89 1.61 0.17
H 1.88 1.72 -2.05
H 3.46 -2.74 1.85

**C=Cc1cccc(CCN(C)C)c1, C12H17N**

Harmonic vibrations (cm^-1): 12, 25, 38, 75, 116, 192, 198, 224, 255, 265, 278, 352, 394, 416, 432, 455, 457, 537, 555, 602, 683, 724, 747, 794, 814, 877, 905, 922, 923, 935, 991, 1016, 1017, 1039, 1047, 1067, 1077, 1090, 1115, 1124, 1163, 1181, 1188, 1208, 1254, 1269, 1308, 1317, 1324, 1341, 1341, 1350, 1412, 1442, 1459, 1470, 1480, 1491, 1495, 1504, 1509, 1511, 1518, 1522, 1629, 1655, 1682, 2909, 2930, 2939, 3051, 3062, 3076, 3086, 3104, 3124, 3134, 3152, 3159, 3170, 3172, 3178, 3199, 3245
Zero-point energy: 690.9 kJ/mol
Entropy at 298.15 K (vibrations below 60 cm^-1 counted as 60): 482.5 J/(mol K)
Rotational constants (GHz): 1.419, 0.367, 0.314

30
C12H17N
H -2.53 -1.15 -0.87
H 0.18 1.34 -1.19
C -2.23 -0.66 0.05
H -0.95 0.33 -2.09
H -1.68 0.98 4.53
C -0.07 2.13 3.87
H 1.71 1.38 -2.71
C 0.75 -0.74 -1.34
H 0.12 2.55 4.84
C -0.73 0.80 1.23
N 1.46 -0.71 -2.61
H 0.24 -1.71 -1.27
H 0.57 2.45 3.06
C -2.94 -0.87 1.22
C -2.55 -0.24 2.40
C -1.11 0.18 0.05
C 2.31 0.47 -2.71
H 0.13 1.45 1.22
C -1.07 1.25 3.68
H 1.64 -2.79 -2.70
H -3.11 -0.40 3.31
C -1.44 0.61 2.42
H 2.85 0.43 -3.65
C 2.27 -1.90 -2.74
H 3.03 -1.98 -1.95
H 1.45 -0.68 -0.49
H -3.81 -1.52 1.22
H 3.04 0.53 -1.89
H 2.79 -1.89 -3.70
C -0.30 0.36 -1.21